# Calculated enthalpies of isomers (gas phase, 298.15 K)

## C4H5F3O4 (±0.5 kcal/mol)

isomer,enthalpy above the lowest of these (kcal/mol)
COC(=O)OCOC(F)(F)F,0.0
O=C(OCO)[C@@H](O)C(F)(F)F,1.1
O=C(OCC(F)(F)F)C(O)O,1.5
O=C(O)COCOC(F)(F)F,2.1
O=C(CO)[C@@H](O)OC(F)(F)F,10.7
CC(=O)OOCOC(F)(F)F,57.8

## C12H14N4O2S (±0.3 kcal/mol)

isomer,enthalpy above the lowest of these (kcal/mol)
O[C@@H]1CC[C@H](S)c2c1ccnc2COc1nnc[nH]1,0.0
O[C@@H]1CC[C@@H](S)c2c1ccnc2COc1nnc[nH]1,0.2

## C11H10N2O2 (±0.2 kcal/mol)

isomer,enthalpy above the lowest of these (kcal/mol)
N#Cc1ccc(C/C(O)=C/C(N)=O)cc1,0.0
N#Cc1ccc(C/C(O)=C\C(N)=O)cc1,9.2

## C10H16O2 (±0.5 kcal/mol)

isomer,enthalpy above the lowest of these (kcal/mol)
CC(=O)C/C=C/[C@@H](C=O)C(C)C,0.0
CC(=O)[C@@H]1CCC[C@H](C2CC2)O1,4.8
COC(=O)/C=C(\C(C)C)C1CC1,7.7